## Tautomers, computed (gas phase, 298.15 K, from a machine-learned potential, ±0.5 kcal/mol)

tautomer A	tautomer B	ΔH (A to B) (kcal/mol)	ΔG (A to B) (kcal/mol)	B at equilibrium (%)
CN(C)c1cc(S(C)(=O)=O)[nH]n1	CN(C)c1cc(S(C)(=O)=O)n[nH]1	2.3	2.4	2